## Geometry (computed, gas phase, Å, at the energy minimum)

37
C15H13N3O5S
O -4.729 2.499 2.300
C -0.026 -1.365 -1.519
C 3.022 -3.061 -2.600
C -0.414 0.769 1.637
H 6.510 -4.301 -3.342
C 5.516 -3.926 -3.140
N 4.714 -4.738 -2.448
C -2.780 2.708 4.060
H -4.009 5.307 1.296
H -5.661 4.647 1.258
N -0.471 2.051 3.576
H -3.594 2.033 4.313
C 0.156 -0.011 0.563
C 3.482 -4.300 -2.183
H 1.230 -0.132 0.591
H 5.824 -2.058 -4.154
C -1.734 2.021 3.244
H -5.082 5.592 2.658
O -3.315 3.861 3.391
C -4.316 3.608 2.524
H 1.343 1.276 2.805
O 2.296 -0.889 -1.220
H 2.826 -4.956 -1.626
H 3.501 -1.252 -3.654
C 5.131 -2.670 -3.595
H -2.299 3.088 4.955
C 0.274 1.345 2.674
C -4.810 4.871 1.890
H -2.464 -2.061 -3.075
C 3.848 -2.218 -3.322
C -0.563 -0.558 -0.437
N -0.734 -1.901 -2.457
O -2.081 -1.614 -2.317
C 1.444 -1.613 -1.659
H -1.635 -0.424 -0.464
O 1.693 -2.755 -2.336
S -2.092 1.127 1.809
SMILES: CC(=O)OCc1ncc(/C=C/C(=N\O)C(=O)Oc2cccnc2)s1

33
C12H16N2O2S
C 2.487 0.395 0.904
H -1.480 -1.153 -5.067
C -1.403 -0.113 -0.953
C -2.426 -0.628 0.089
H 6.081 -0.340 1.424
H -4.175 -1.390 -0.005
H 0.969 -1.329 -1.565
N -3.027 0.377 0.933
H -1.774 0.841 -1.338
H -1.232 -2.124 -1.950
C 1.066 -0.638 -0.739
C 5.121 -0.463 0.929
O -3.463 -1.250 -0.635
C 0.134 1.008 0.739
H -1.412 2.468 0.453
N -1.450 -0.588 -3.291
H 4.791 -1.493 1.042
H -3.472 1.065 0.335
C -0.040 0.090 -0.313
S 4.001 0.672 1.753
H -1.733 0.287 2.553
C -2.144 1.042 1.879
C 1.385 1.144 1.327
H -1.920 -1.345 0.747
H 5.230 -0.215 -0.125
H 3.143 -1.090 -0.516
H -0.607 2.536 2.009
C -1.001 1.850 1.258
O -1.365 -1.623 -4.238
H -2.764 1.706 2.481
C 2.319 -0.499 -0.145
C -1.348 -1.056 -2.113
H 1.510 1.855 2.136
SMILES: CSc1ccc2c(c1)CCN[C@@H](O)[C@@H]2/C=N/O

33
C12H16N2O2S
S 0.286 -2.360 3.508
C 0.322 -1.250 2.146
H 1.407 1.745 1.018
C 0.947 -0.007 2.155
C -2.274 -0.491 -1.803
O -1.879 2.232 -0.712
H -1.515 -2.373 -1.134
H 0.571 0.330 -3.351
H 0.747 2.224 -1.023
H -2.624 1.100 -3.009
C 0.259 0.375 -0.149
C -1.146 1.713 -1.811
H 1.245 -2.132 5.625
H -0.435 -1.509 -2.213
H 3.863 1.315 -1.652
C -0.334 -1.667 0.983
C 1.233 -1.481 4.754
N -1.827 0.679 -2.552
H -2.918 -1.060 -2.473
H -1.041 2.551 -2.499
H 1.465 0.353 3.030
H -0.824 -2.633 0.973
C 1.073 0.764 -2.497
H 2.255 -1.310 4.424
H 0.758 -0.540 5.020
C 0.906 0.786 1.012
C 0.262 1.304 -1.352
H -1.688 1.691 0.061
N 2.346 0.780 -2.583
O 2.928 1.362 -1.444
H -2.875 -0.223 -0.924
C -0.375 -0.879 -0.160
C -1.117 -1.386 -1.369
SMILES: CSc1ccc2c(c1)CCN[C@@H](O)[C@@H]2/C=N\O